Conformers, computed (isolated molecules, atoms numbered as in the SMILES, hydrogens last, ±0.004 eV)

CO[C@@H](O)c1cccc(S(N)(=O)=O)c1:

conformer,shape,relative energy (eV)
1,C1-O2-C3-O4 66°; O2-C3-O4-H19 69°; O2-C3-C5-C6 21°; C8-C9-S10-N11 92°; C9-S10-N11-H23 -117°,0.000
2,C1-O2-C3-O4 67°; O2-C3-O4-H19 66°; O2-C3-C5-C6 -163°; C8-C9-S10-N11 95°; C9-S10-N11-H23 -116°,0.000
3,C1-O2-C3-O4 -65°; O2-C3-O4-H19 -60°; O2-C3-C5-C6 -128°; C8-C9-S10-N11 94°; C9-S10-N11-H23 119°,0.035
4,C1-O2-C3-O4 -65°; O2-C3-O4-H19 -59°; O2-C3-C5-C6 58°; C8-C9-S10-N11 105°; C9-S10-N11-H23 -109°,0.036
5,C1-O2-C3-O4 -63°; O2-C3-O4-H19 -63°; O2-C3-C5-C6 49°; C8-C9-S10-N11 -100°; C9-S10-N11-H23 111°,0.039

O=CC1COCOC1:

conformer,shape,relative energy (eV)
1,O1-C2-C3-C4 -5°; C2 on C3 equatorial,0.000
2,O1-C2-C3-C4 120°; C2 on C3 axial,0.018
3,O1-C2-C3-C4 120°; C2 on C3 equatorial,0.045
4,O1-C2-C3-C4 10°,0.188
5,O1-C2-C3-C4 111°,0.210

N[C@@](O)(CCCO)C(=O)O:

conformer,shape,relative energy (eV)
1,H11-N1-C2-O3 175°; N1-C2-O3-H13 58°; N1-C2-C4-C5 -43°; C2-C4-C5-C6 -60°; C4-C5-C6-O7 64°; hydrogen bond O3-H···O7 1.76 Å; hydrogen bond O7-H···N1 2.19 Å; hydrogen bond O10-H···O3 1.86 Å,0.000
2,H11-N1-C2-O3 39°; N1-C2-O3-H13 179°; N1-C2-C4-C5 -149°; C2-C4-C5-C6 -63°; C4-C5-C6-O7 75°; hydrogen bond O3-H···O7 1.84 Å; hydrogen bond O7-H···O9 1.82 Å; hydrogen bond O10-H···N1 1.90 Å,0.031
3,H11-N1-C2-O3 41°; N1-C2-O3-H13 -134°; N1-C2-C4-C5 -53°; C2-C4-C5-C6 -52°; C4-C5-C6-O7 -52°; hydrogen bond O3-H···O9 2.03 Å; hydrogen bond O7-H···O3 2.08 Å; hydrogen bond O10-H···N1 2.04 Å,0.092
4,H11-N1-C2-O3 39°; N1-C2-O3-H13 -139°; N1-C2-C4-C5 179°; C2-C4-C5-C6 -179°; C4-C5-C6-O7 -61°; hydrogen bond O3-H···O9 2.11 Å; hydrogen bond O10-H···N1 2.02 Å,0.108
5,H11-N1-C2-O3 36°; N1-C2-O3-H13 -150°; N1-C2-C4-C5 60°; C2-C4-C5-C6 -178°; C4-C5-C6-O7 -61°; hydrogen bond O3-H···O9 2.18 Å; hydrogen bond O10-H···N1 1.98 Å,0.149

NC(=O)[C@@](N)(O)CF:

conformer,shape,relative energy (eV)
1,H9-N1-C2-O3 -5°; N1-C2-C4-N5 38°; C2-C4-N5-H11 66°; C2-C4-O6-H13 13°; C2-C4-C7-F8 64°; hydrogen bond O6-H···O3 1.97 Å,0.000
2,H9-N1-C2-O3 4°; N1-C2-C4-N5 42°; C2-C4-N5-H11 67°; C2-C4-O6-H13 19°; C2-C4-C7-F8 -58°; hydrogen bond O6-H···O3 2.00 Å,0.064
3,H9-N1-C2-O3 7°; N1-C2-C4-N5 -138°; C2-C4-N5-H11 -32°; C2-C4-O6-H13 -89°; C2-C4-C7-F8 -62°,0.092
4,H9-N1-C2-O3 0°; N1-C2-C4-N5 -121°; C2-C4-N5-H11 64°; C2-C4-O6-H13 175°; C2-C4-C7-F8 -170°,0.120
5,H9-N1-C2-O3 -4°; N1-C2-C4-N5 73°; C2-C4-N5-H11 -63°; C2-C4-O6-H13 -11°; C2-C4-C7-F8 69°; hydrogen bond O6-H···O3 1.93 Å,0.121

COC(=O)[C@@H]1C[C@@H]([N+](=O)[O-])[C@@H](Cl)N[C@@H]1N:

conformer,shape,relative energy (eV)
1,C1-O2-C3-O4 1°; O2-C3-C5-C6 -171°; C6-C7-N8-O9 0°; N13-C14-N15-H26 157°; C3 on C5 axial; N8 on C7 equatorial; Cl12 on C11 axial; N15 on C14 equatorial,0.000
2,C1-O2-C3-O4 -1°; O2-C3-C5-C6 -2°; C6-C7-N8-O9 0°; N13-C14-N15-H26 -86°; C3 on C5 axial; N8 on C7 equatorial; Cl12 on C11 axial; N15 on C14 equatorial; hydrogen bond N15-H···O4 2.09 Å,0.004
3,C1-O2-C3-O4 1°; O2-C3-C5-C6 -180°; C6-C7-N8-O9 0°; N13-C14-N15-H26 65°; C3 on C5 axial; N8 on C7 equatorial; Cl12 on C11 axial; N15 on C14 equatorial,0.025
4,C1-O2-C3-O4 3°; O2-C3-C5-C6 -130°; C6-C7-N8-O9 -178°; N13-C14-N15-H26 179°; C3 on C5 axial; N8 on C7 equatorial; Cl12 on C11 axial; N15 on C14 equatorial,0.134
5,C1-O2-C3-O4 0°; O2-C3-C5-C6 -53°; C6-C7-N8-O9 72°; N13-C14-N15-H26 171°; C3 on C5 equatorial; N8 on C7 axial; Cl12 on C11 equatorial; N15 on C14 axial; hydrogen bond N15-H···O4 2.23 Å,0.166

COC(=O)[C@@H]1C[C@@H]([N+](=O)[O-])[C@H](Cl)N[C@@H]1N:

conformer,shape,relative energy (eV)
1,C1-O2-C3-O4 1°; O2-C3-C5-C6 -33°; C6-C7-N8-O9 172°; N13-C14-N15-H26 171°; C3 on C5 equatorial; N8 on C7 axial; Cl12 on C11 axial; N15 on C14 axial,0.000
2,C1-O2-C3-O4 -2°; O2-C3-C5-C6 -1°; C6-C7-N8-O9 -109°; N13-C14-N15-H26 160°; C3 on C5 axial; N8 on C7 equatorial; Cl12 on C11 equatorial; N15 on C14 equatorial; hydrogen bond N15-H···O4 2.12 Å,0.130
3,C1-O2-C3-O4 0°; O2-C3-C5-C6 -44°; C6-C7-N8-O9 -67°; N13-C14-N15-H26 160°; C3 on C5 equatorial; N8 on C7 axial; Cl12 on C11 axial; N15 on C14 axial,0.169
4,C1-O2-C3-O4 -1°; O2-C3-C5-C6 111°; C6-C7-N8-O9 -111°; N13-C14-N15-H26 -59°; C3 on C5 axial; N8 on C7 equatorial; Cl12 on C11 equatorial; N15 on C14 equatorial,0.180
5,C1-O2-C3-O4 2°; O2-C3-C5-C6 50°; C6-C7-N8-O9 -110°; N13-C14-N15-H26 -75°; C3 on C5 axial; N8 on C7 equatorial; Cl12 on C11 equatorial; N15 on C14 equatorial,0.217